# Calculated electron affinities of radicals (gas phase, 298.15 K, from a machine-learned potential, ±1.9 kJ/mol)

radical: anion | electron affinity (kJ/mol)
[O]Nc1ccnnn1: [O-]Nc1ccnnn1 | 204.9
O[N]c1ccnnn1: O[N-]c1ccnnn1 | 255.6